Bond lengths and angles, calculated (gas phase, atoms numbered as in the SMILES, hydrogens last)

**C=Cc1cc(C)nc(OCN(C)Cn2cccc2)n1**

bond: length (Å)
C1=C2: 1.335
C2-C3: 1.469
C3:C4: 1.395
C4:C5: 1.386
C5-C6: 1.495
C5:N7: 1.339
N7:C8: 1.330
C8-O9: 1.336
O9-C10: 1.453
C10-N11: 1.420
N11-C12: 1.455
N11-C13: 1.458
C13-N14: 1.436
N14:C15: 1.373
C15:C16: 1.373
C16:C17: 1.423
C17:C18: 1.373
C8:N19: 1.329
N19:C3: 1.335
C18:N14: 1.371

angle: value (degrees)
C1-C2-C3: 123.4
C2-C3-C4: 120.3
C2-C3-N19: 118.2
C4-C3-N19: 121.5
C3-C4-C5: 117.7
C4-C5-C6: 122.5
C4-C5-N7: 121.1
C6-C5-N7: 116.4
C5-N7-C8: 116.0
N7-C8-O9: 118.2
N7-C8-N19: 127.9
O9-C8-N19: 113.9
C8-O9-C10: 117.0
O9-C10-N11: 109.0

**C=Cc1cc(CCO)cc(CC(=O)N2CC2)c1**

bond: length (Å)
C1=C2: 1.336
C2-C3: 1.469
C3:C4: 1.398
C4:C5: 1.391
C5-C6: 1.501
C6-C7: 1.532
C7-O8: 1.417
C5:C9: 1.394
C9:C10: 1.390
C10-C11: 1.505
C11-C12: 1.521
C12=O13: 1.208
C12-N14: 1.406
N14-C15: 1.449
C15-C16: 1.489
C10:C17: 1.391
C17:C3: 1.398
C16-N14: 1.464

angle: value (degrees)
C1-C2-C3: 126.0
C2-C3-C4: 122.4
C2-C3-C17: 118.9
C4-C3-C17: 118.7
C3-C4-C5: 121.1
C4-C5-C6: 121.8
C4-C5-C9: 118.8
C6-C5-C9: 118.9
C5-C6-C7: 110.4
C6-C7-O8: 113.1
C5-C9-C10: 121.1
C9-C10-C11: 119.5
C9-C10-C17: 119.1
C11-C10-C17: 121.2

**C=Cc1cc(CCO)ccc1S(N)(=O)=O**

bond: length (Å)
C1=C2: 1.336
C2-C3: 1.474
C3:C4: 1.395
C4:C5: 1.393
C5-C6: 1.503
C6-C7: 1.519
C7-O8: 1.421
C5:C9: 1.392
C9:C10: 1.389
C10:C11: 1.389
C11-S12: 1.766
S12-N13: 1.642
S12=O14: 1.429
S12=O15: 1.428
C11:C3: 1.406

angle: value (degrees)
C1-C2-C3: 123.3
C2-C3-C4: 119.7
C2-C3-C11: 123.0
C4-C3-C11: 117.4
C3-C4-C5: 122.3
C4-C5-C6: 120.5
C4-C5-C9: 118.8
C6-C5-C9: 120.7
C5-C6-C7: 112.6
C6-C7-O8: 107.9
C5-C9-C10: 120.4
C9-C10-C11: 119.9
C10-C11-S12: 116.8
C10-C11-C3: 121.2

**C=Cc1cc(CCc2ncccc2C=O)ccc1OC**

bond: length (Å)
C1=C2: 1.337
C2-C3: 1.468
C3:C4: 1.393
C4:C5: 1.393
C5-C6: 1.503
C6-C7: 1.543
C7-C8: 1.500
C8:N9: 1.338
N9:C10: 1.335
C10:C11: 1.388
C11:C12: 1.384
C12:C13: 1.394
C13-C14: 1.478
C14=O15: 1.210
C5:C16: 1.390
C16:C17: 1.392
C17:C18: 1.391
C18-O19: 1.363
O19-C20: 1.413
C18:C3: 1.405
C13:C8: 1.410

angle: value (degrees)
C1-C2-C3: 124.7
C2-C3-C4: 121.9
C2-C3-C18: 120.0
C4-C3-C18: 118.1
C3-C4-C5: 122.6
C4-C5-C6: 120.7
C4-C5-C16: 117.9
C6-C5-C16: 121.3
C5-C6-C7: 112.1
C6-C7-C8: 111.3
C7-C8-N9: 115.4
C7-C8-C13: 123.3
N9-C8-C13: 121.2
C8-N9-C10: 118.9

**C=Cc1cc(CN)c(S(N)(=O)=O)c(C#N)c1SC(C)(C)C**

bond: length (Å)
C1=C2: 1.336
C2-C3: 1.470
C3:C4: 1.394
C4:C5: 1.394
C5-C6: 1.521
C6-N7: 1.454
C5:C8: 1.402
C8-S9: 1.786
S9-N10: 1.630
S9=O11: 1.428
S9=O12: 1.424
C8:C13: 1.407
C13-C14: 1.438
C14#N15: 1.158
C13:C16: 1.405
C16-S17: 1.771
S17-C18: 1.851
C18-C19: 1.526
C18-C20: 1.521
C18-C21: 1.521
C16:C3: 1.406

angle: value (degrees)
C1-C2-C3: 124.5
C2-C3-C4: 120.1
C2-C3-C16: 121.6
C4-C3-C16: 118.2
C3-C4-C5: 124.3
C4-C5-C6: 116.6
C4-C5-C8: 117.2
C6-C5-C8: 126.1
C5-C6-N7: 115.8
C5-C8-S9: 122.3
C5-C8-C13: 119.8
S9-C8-C13: 117.8
C8-S9-N10: 103.6
C8-S9-O11: 109.0

**C=Cc1cc(CN[C@@H]2CC[C@@H](C(N)=O)NC2)co1**

bond: length (Å)
C1=C2: 1.338
C2-C3: 1.444
C3:C4: 1.362
C4:C5: 1.433
C5-C6: 1.490
C6-N7: 1.460
N7-C8: 1.455
C8-C9: 1.521
C9-C10: 1.522
C10-C11: 1.528
C11-C12: 1.520
C12-N13: 1.355
C12=O14: 1.216
C11-N15: 1.461
N15-C16: 1.462
C5:C17: 1.357
C17:O18: 1.359
O18:C3: 1.364
C16-C8: 1.522

angle: value (degrees)
C1-C2-C3: 124.7
C2-C3-C4: 131.9
C2-C3-O18: 118.2
C4-C3-O18: 109.9
C3-C4-C5: 106.7
C4-C5-C6: 127.4
C4-C5-C17: 105.5
C6-C5-C17: 127.1
C5-C6-N7: 110.3
C6-N7-C8: 114.0
N7-C8-C9: 109.7
N7-C8-C16: 110.4
C9-C8-C16: 108.8
C8-C9-C10: 110.8